Isomers, calculated (gas phase, 298.15 K, from a machine-learned potential, ±0.01 eV)

**C11H16O2**

{"isomer": "CC(C)/C=C/C=C/C=C/CC(=O)O", "enthalpy_above_the_lowest_of_these_ev": 0.000}
{"isomer": "CC(C)/C=C/C=C/C=C\\CC(=O)O", "enthalpy_above_the_lowest_of_these_ev": 0.044}
{"isomer": "CC(C)/C=C/C=C\\C=C\\CC(=O)O", "enthalpy_above_the_lowest_of_these_ev": 0.065}
{"isomer": "CC(C)/C=C/C=C\\C=C/CC(=O)O", "enthalpy_above_the_lowest_of_these_ev": 0.107}

**C10H12O2**

{"isomer": "CC[C@H]1O[C@@H]1Oc1ccccc1", "enthalpy_above_the_lowest_of_these_ev": 0.000}
{"isomer": "CC[C@H]1O[C@H]1Oc1ccccc1", "enthalpy_above_the_lowest_of_these_ev": 0.009}